Heats of reaction, computed (isolated molecules, 298.15 K, ±0.8 kcal/mol):

reaction: type, reaction enthalpy (kcal/mol)
COC(=O)c1cccnc1C(=O)OO + ClCl → COC(=O)c1ccc(Cl)nc1C(=O)OO + Cl: chlorination of the aromatic ring, -29.6
COC(=O)c1cccnc1C(=O)OO + ClCl → O=C(OCCl)c1cccnc1C(=O)OO + Cl: chlorination of a saturated carbon, -25.7
COC(=O)c1cccnc1C(=O)OO + C → COC(=O)c1cccnc1C + O=COO: exchange of groups with methane, 2.7
COC(=O)c1cccnc1C(=O)OO + O[N+](=O)[O-] → COC(=O)c1ccc([N+](=O)[O-])nc1C(=O)OO + O: nitration of the aromatic ring with nitric acid, -25.6
COC(=O)c1cccnc1C(=O)OO + CSC → COC(=O)c1cccnc1C(=O)O + CS(C)=O: oxidation of dimethyl sulfide by the hydroperoxide, -50.7
COC(=O)c1cccnc1C(=O)OO + O → CO + O=C(O)c1cccnc1C(=O)OO: hydrolysis of the C(=O)-O bond, 6.0
COC(=O)c1cccnc1C(=O)OO + C → COC=O + Cc1cccnc1C(=O)OO: exchange of groups with methane, 5.2
COC(=O)c1cccnc1C(=O)OO + ClCl → COC(=O)c1c(Cl)ccnc1C(=O)OO + Cl: chlorination of the aromatic ring, -25.9
COC(=O)c1cccnc1C(C)(C)C + ClCl → COC(=O)c1c(Cl)ccnc1C(C)(C)C + Cl: chlorination of the aromatic ring, -28.2
COC(=O)c1cccnc1C(C)(C)C + ClCl → COC(=O)c1cc(Cl)cnc1C(C)(C)C + Cl: chlorination of the aromatic ring, -28.2
COC(=O)c1cccnc1C(C)(C)C + ClCl → COC(=O)c1cccnc1C(C)(C)CCl + Cl: chlorination of a saturated carbon, -29.2
COC(=O)c1cccnc1C(C)(C)C + ClCl → CC(C)(C)c1ncccc1C(=O)OCCl + Cl: chlorination of a saturated carbon, -28.2
COC(=O)c1cccnc1C(C)(C)C + C → CC(C)C + COC(=O)c1cccnc1C: exchange of groups with methane, -1.5
COC(=O)c1cccnc1C(C)(C)C + O[N+](=O)[O-] → COC(=O)c1cc([N+](=O)[O-])cnc1C(C)(C)C + O: nitration of the aromatic ring with nitric acid, -28.2
COC(=O)c1cccnc1C(C)(C)C + O → CC(C)(C)c1ncccc1C(=O)O + CO: hydrolysis of the C(=O)-O bond, 5.5
COC(=O)c1cccnc1C(C)(C)C + O[N+](=O)[O-] → COC(=O)c1c([N+](=O)[O-])ccnc1C(C)(C)C + O: nitration of the aromatic ring with nitric acid, -25.7